Calculated positions (Å), relaxed molecules. Atoms in the order of the SMILES, hydrogens last

atom x y z
C1 -2.147 3.466 -0.381
C2 -2.027 2.077 0.161
O3 -2.796 1.541 0.901
O4 -0.913 1.449 -0.350
B5 -0.319 0.388 0.293
C6 0.883 -0.315 -0.417
C7 0.830 -1.824 -0.317
C8 2.103 -2.621 -0.312
C9 1.282 -2.497 0.946
H10 -1.235 4.022 -0.179
H11 -2.264 3.414 -1.462
H12 -3.004 3.961 0.064
H13 -0.706 0.075 1.373
H14 1.791 0.024 0.102
H15 0.985 0.005 -1.456
H16 -0.011 -2.289 -0.817
H17 3.028 -2.067 -0.363
H18 2.116 -3.577 -0.813
H19 1.662 -1.864 1.734
H20 0.742 -3.367 1.286

SMILES: CC(=O)OBCC1CC1


atom x y z
N1 -2.475 -0.437 -2.910
C2 -2.236 -0.614 -1.794
C3 -1.898 -0.814 -0.382
C4 -0.499 -0.381 -0.100
C5 0.568 -0.978 0.445
C6 1.455 0.222 0.239
N7 1.958 0.846 1.506
O8 3.162 1.032 1.596
O9 1.135 1.118 2.364
C10 0.206 0.934 -0.356
H11 -2.034 -1.864 -0.126
H12 -2.597 -0.228 0.218
H13 0.765 -1.954 0.860
H14 2.320 0.117 -0.405
H15 -0.143 1.773 0.243
H16 0.312 1.227 -1.399

SMILES: N#CCC1=C[C@H]([N+](=O)[O-])C1


atom x y z
C1 -0.194 -1.794 -2.790
C2 -0.463 -0.849 -2.091
C3 -0.830 0.296 -1.261
C4 -2.283 0.225 -0.746
C5 -2.268 1.035 0.555
C6 -0.835 0.911 1.001
C7 -0.024 0.479 0.025
P8 1.787 0.400 0.033
C9 2.139 0.865 1.772
C10 2.058 -1.415 0.173
H11 0.053 -2.622 -3.407
H12 -0.691 1.198 -1.867
H13 -2.515 -0.817 -0.525
H14 -2.998 0.584 -1.483
H15 -2.517 2.086 0.377
H16 -2.978 0.659 1.291
H17 -0.507 1.203 1.989
H18 3.198 0.692 1.959
H19 1.557 0.275 2.481
H20 1.936 1.923 1.929
H21 1.508 -1.837 1.015
H22 3.124 -1.593 0.313
H23 1.742 -1.904 -0.744

SMILES: C#C[C@H]1CCC=C1P(C)C


atom x y z
O1 1.823 -2.201 2.195
C2 1.935 -1.633 1.130
C3 1.009 -0.618 0.642
C4 1.252 -0.065 -0.557
O5 0.557 0.892 -1.190
C6 -0.586 1.384 -0.535
C7 -1.744 0.410 -0.609
O8 -1.760 -0.613 -1.230
O9 -2.776 0.879 0.114
H10 2.776 -1.868 0.452
H11 0.166 -0.372 1.269
H12 2.104 -0.370 -1.149
H13 -0.380 1.635 0.507
H14 -0.875 2.293 -1.057
H15 -3.499 0.246 0.017

SMILES: O=C/C=C/OCC(=O)O


atom x y z
O1 -2.843 -0.540 3.706
C2 -2.420 0.170 2.821
C3 -1.884 -0.326 1.549
C4 -1.445 0.536 0.627
C5 -0.851 0.167 -0.697
O6 -0.966 -1.214 -0.984
C7 0.625 0.529 -0.716
C8 1.600 -0.282 0.167
C9 2.637 -0.167 -0.972
C10 1.475 0.137 -1.944
H11 -2.417 1.271 2.932
H12 -1.854 -1.397 1.401
H13 -1.490 1.601 0.842
H14 -1.352 0.755 -1.477
H15 -1.899 -1.434 -1.043
H16 0.724 1.596 -0.510
H17 1.247 -1.306 0.277
H18 1.857 0.122 1.143
H19 3.278 0.703 -0.836
H20 3.256 -1.036 -1.181
H21 1.630 0.890 -2.713
H22 1.089 -0.775 -2.393

SMILES: O=C/C=C/[C@H](O)C1CCC1


atom x y z
N1 -2.214 -2.119 -1.842
C2 -1.193 -2.069 -1.305
C3 0.099 -1.970 -0.617
C4 0.977 -0.922 -1.247
C5 1.423 0.166 -0.619
C6 1.150 0.517 0.802
C7 0.874 1.931 1.190
C8 -0.246 0.935 1.270
C9 -1.303 0.993 0.236
O10 -1.247 1.626 -0.787
O11 -2.338 0.192 0.555
H12 0.578 -2.948 -0.662
H13 -0.096 -1.742 0.430
H14 1.236 -1.077 -2.286
H15 2.040 0.859 -1.178
H16 1.682 -0.076 1.535
H17 0.793 2.644 0.381
H18 1.276 2.303 2.118
H19 -0.561 0.570 2.235
H20 -2.933 0.185 -0.207

SMILES: N#CC/C=C\[C@H]1C[C@H]1C(=O)O